Calculated isomers of C8H17ClOSi (gas phase, 298.15 K, ±0.5 kcal/mol)

isomer,enthalpy above the lowest of these (kcal/mol)
CC(=O)C[C@H](Cl)C[Si](C)(C)C,0.0
C[Si](C)(C)C1(Cl)CCOCC1,8.1